# Calculated isomers (gas phase, 298.15 K)

## C6H8ClF3OS (±0.01 eV)

{"isomer": "FC(F)(F)O[C@@H]1CC[C@@H](Cl)CS1", "enthalpy_above_the_lowest_of_these_ev": 0.048}
{"isomer": "FC(F)(F)O[C@@H]1CC[C@H](Cl)CS1", "enthalpy_above_the_lowest_of_these_ev": 0.000}

## C14H16N6O2S2 (±0.015 eV)

{"isomer": "CC(=O)N(C(=O)N[C@@]12Cc3sccc3C[C@@H]1CCN2)c1nnns1", "enthalpy_above_the_lowest_of_these_ev": 0.083}
{"isomer": "CC(=O)N(C(=O)N[C@@]12Cc3sccc3C[C@H]1CCN2)c1nnns1", "enthalpy_above_the_lowest_of_these_ev": 0.000}

## C12H17N2O3P (±0.012 eV)

{"isomer": "CC/C(=N/OC(=O)OC)c1cccc(P(C)C)n1", "enthalpy_above_the_lowest_of_these_ev": 0.153}
{"isomer": "CC/C(=N\\OC(=O)OC)c1cccc(P(C)C)n1", "enthalpy_above_the_lowest_of_these_ev": 0.000}

## C7H10F2O2 (±0.02 eV)

{"isomer": "CC#CCOCOCC(F)F", "enthalpy_above_the_lowest_of_these_ev": 3.390}
{"isomer": "O=CC[C@@H](CC(F)F)[C@@H]1CO1", "enthalpy_above_the_lowest_of_these_ev": 2.278}
{"isomer": "CO[C@@H]1CC[C@@H](C(F)F)C1=O", "enthalpy_above_the_lowest_of_these_ev": 1.396}
{"isomer": "CCC(=O)CCC(=O)C(F)F", "enthalpy_above_the_lowest_of_these_ev": 1.026}
{"isomer": "O=C(O)[C@@H]1CCC[C@H]1C(F)F", "enthalpy_above_the_lowest_of_these_ev": 0.049}
{"isomer": "O=C(O)[C@@H]1CC[C@H](C(F)F)C1", "enthalpy_above_the_lowest_of_these_ev": 0.000}

## C10H19NO2 (±0.01 eV)

{"isomer": "CC(C)(C)[C@@H]1CCC[C@H](C(=O)O)N1", "enthalpy_above_the_lowest_of_these_ev": 0.007}
{"isomer": "CC(C)(C)[C@@H]1CCC[C@@H](C(=O)O)N1", "enthalpy_above_the_lowest_of_these_ev": 0.000}

## C9H12S (±0.009 eV)

{"isomer": "C#C[C@@H]1CCC=C[C@@H]1SC", "enthalpy_above_the_lowest_of_these_ev": 0.036}
{"isomer": "C#C[C@@H]1CCC=C[C@H]1SC", "enthalpy_above_the_lowest_of_these_ev": 0.000}